Vibrations, calculated (gas phase, harmonic):

**CS[C@@H]1CO[C@@H](N(C)C)c2cccnc21, C11H16N2OS**

Harmonic vibrations (cm^-1): 35, 77, 88, 104, 139, 150, 176, 193, 217, 227, 244, 250, 318, 335, 340, 383, 429, 450, 471, 516, 539, 596, 614, 669, 738, 745, 803, 814, 860, 891, 910, 975, 979, 983, 985, 1006, 1026, 1070, 1074, 1085, 1095, 1122, 1124, 1146, 1196, 1202, 1210, 1234, 1245, 1262, 1277, 1306, 1334, 1348, 1349, 1356, 1403, 1412, 1442, 1469, 1469, 1477, 1489, 1490, 1502, 1503, 1505, 1513, 1529, 1618, 1635, 2974, 2981, 3000, 3008, 3046, 3052, 3084, 3091, 3123, 3126, 3131, 3136, 3165, 3170, 3195, 3211
Zero-point energy: 7.083 eV
Entropy at 298.15 K (vibrations below 60 cm^-1 counted as 60): 502.1 J/(mol K)
Rotational constants (GHz): 0.853, 0.419, 0.307

**CS[C@H]1CO[C@@H](/N=C/[C@@H]2CCCN[C@@H]2NC(C)=O)OC1, C13H23N3O3S**

Harmonic vibrations (cm^-1): 9, 26, 36, 41, 46, 70, 73, 82, 90, 126, 146, 157, 175, 207, 232, 236, 255, 271, 281, 304, 350, 363, 375, 440, 446, 464, 492, 498, 522, 532, 573, 630, 636, 683, 732, 736, 741, 749, 796, 868, 885, 896, 919, 933, 946, 958, 966, 971, 978, 990, 1001, 1009, 1018, 1041, 1060, 1064, 1081, 1097, 1103, 1124, 1140, 1142, 1172, 1188, 1194, 1230, 1233, 1244, 1259, 1280, 1289, 1315, 1318, 1344, 1345, 1356, 1361, 1364, 1374, 1381, 1397, 1402, 1405, 1409, 1410, 1415, 1423, 1478, 1479, 1481, 1491, 1492, 1498, 1498, 1510, 1512, 1520, 1552, 1716, 1731, 2999, 3015, 3037, 3038, 3040, 3048, 3049, 3054, 3056, 3065, 3068, 3071, 3092, 3096, 3112, 3123, 3135, 3138, 3138, 3147, 3149, 3571, 3592
Zero-point energy: 10.025 eV
Entropy at 298.15 K (vibrations below 60 cm^-1 counted as 60): 637.6 J/(mol K)
Rotational constants (GHz): 0.487, 0.165, 0.149

**CS[C@H]1CO[C@@H](/N=C\[C@@H]2CCCN[C@H]2NC(C)=O)OC1, C13H23N3O3S**

Harmonic vibrations (cm^-1): 15, 24, 30, 37, 43, 55, 63, 88, 101, 126, 150, 168, 174, 215, 232, 250, 288, 306, 322, 331, 350, 365, 427, 434, 448, 456, 474, 486, 510, 543, 567, 575, 624, 649, 688, 722, 741, 820, 855, 865, 890, 906, 924, 933, 942, 951, 963, 975, 983, 987, 1006, 1011, 1024, 1032, 1060, 1082, 1086, 1108, 1114, 1138, 1152, 1164, 1172, 1177, 1187, 1205, 1233, 1251, 1260, 1264, 1291, 1302, 1317, 1328, 1343, 1353, 1359, 1362, 1372, 1379, 1384, 1391, 1407, 1414, 1421, 1427, 1431, 1478, 1480, 1484, 1489, 1491, 1494, 1496, 1501, 1513, 1514, 1544, 1708, 1747, 2952, 3005, 3020, 3023, 3045, 3048, 3052, 3058, 3063, 3070, 3092, 3093, 3095, 3097, 3101, 3125, 3128, 3137, 3144, 3148, 3148, 3516, 3637
Zero-point energy: 10.031 eV
Entropy at 298.15 K (vibrations below 60 cm^-1 counted as 60): 634.5 J/(mol K)
Rotational constants (GHz): 0.544, 0.149, 0.126

**CS[C@@H]1CO[C@H](NC(C)=O)N1, C6H12N2O2S**

Harmonic vibrations (cm^-1): 24, 54, 61, 80, 84, 138, 161, 180, 203, 324, 343, 357, 427, 501, 542, 603, 632, 640, 715, 743, 773, 859, 936, 966, 975, 981, 997, 1006, 1042, 1059, 1071, 1124, 1135, 1157, 1236, 1258, 1277, 1291, 1352, 1357, 1383, 1396, 1416, 1443, 1478, 1478, 1490, 1496, 1515, 1540, 1762, 3037, 3044, 3054, 3079, 3123, 3130, 3130, 3131, 3148, 3166, 3571, 3602
Zero-point energy: 5.162 eV
Entropy at 298.15 K (vibrations below 60 cm^-1 counted as 60): 470.1 J/(mol K)
Rotational constants (GHz): 1.783, 0.556, 0.480